**Conformers, calculated (gas phase, atoms numbered as in the SMILES, hydrogens last, machine-learned potential, ±0.4 kJ/mol)**

COc1cc(/C=N/O)c2cc(C)ccc2n1

{"conformer": "1", "shape": "C1-O2-C3-C4 -180°; C4-C5-C6-N7 176°; C6-N7-O8-H22 179°", "energy_above_the_lowest_kj_per_mol": 0.0}
{"conformer": "2", "shape": "C1-O2-C3-C4 -180°; C4-C5-C6-N7 -24°; C6-N7-O8-H22 179°", "energy_above_the_lowest_kj_per_mol": 1.2}
{"conformer": "3", "shape": "C1-O2-C3-C4 -1°; C4-C5-C6-N7 -1°; C6-N7-O8-H22 -180°", "energy_above_the_lowest_kj_per_mol": 22.7}
{"conformer": "4", "shape": "C1-O2-C3-C4 0°; C4-C5-C6-N7 179°; C6-N7-O8-H22 -180°", "energy_above_the_lowest_kj_per_mol": 24.0}

COc1cc(/C=N/O)ccc1NS(=O)(=O)c1ccccc1

{"conformer": "1", "shape": "C1-O2-C3-C4 -4°; C4-C5-C6-N7 -2°; C6-N7-O8-H27 179°; C10-C11-N12-S13 70°; C11-N12-S13-O14 -58°", "energy_above_the_lowest_kj_per_mol": 0.0}
{"conformer": "2", "shape": "C1-O2-C3-C4 2°; C4-C5-C6-N7 0°; C6-N7-O8-H27 -180°; C10-C11-N12-S13 -69°; C11-N12-S13-O14 57°", "energy_above_the_lowest_kj_per_mol": 0.1}
{"conformer": "3", "shape": "C1-O2-C3-C4 -4°; C4-C5-C6-N7 180°; C6-N7-O8-H27 180°; C10-C11-N12-S13 69°; C11-N12-S13-O14 170°", "energy_above_the_lowest_kj_per_mol": 4.0}
{"conformer": "4", "shape": "C1-O2-C3-C4 -6°; C4-C5-C6-N7 179°; C6-N7-O8-H27 180°; C10-C11-N12-S13 68°; C11-N12-S13-O14 169°", "energy_above_the_lowest_kj_per_mol": 4.1}

COc1cc(/C=N\O)ccc1NS(=O)(=O)c1ccccc1

{"conformer": "1", "shape": "C1-O2-C3-C4 3°; C4-C5-C6-N7 0°; C6-N7-O8-H27 180°; C10-C11-N12-S13 -65°; C11-N12-S13-O14 -171°", "energy_above_the_lowest_kj_per_mol": 0.0}
{"conformer": "2", "shape": "C1-O2-C3-C4 -1°; C4-C5-C6-N7 3°; C6-N7-O8-H27 180°; C10-C11-N12-S13 62°; C11-N12-S13-O14 169°", "energy_above_the_lowest_kj_per_mol": 0.2}
{"conformer": "3", "shape": "C1-O2-C3-C4 1°; C4-C5-C6-N7 1°; C6-N7-O8-H27 179°; C10-C11-N12-S13 -60°; C11-N12-S13-O14 -171°", "energy_above_the_lowest_kj_per_mol": 0.3}
{"conformer": "4", "shape": "C1-O2-C3-C4 1°; C4-C5-C6-N7 -178°; C6-N7-O8-H27 -180°; C10-C11-N12-S13 -65°; C11-N12-S13-O14 -169°", "energy_above_the_lowest_kj_per_mol": 3.9}

COc1cc(/C=N/O)ccn1

{"conformer": "1", "shape": "C1-O2-C3-C4 -179°; C4-C5-C6-N7 180°; C6-N7-O8-H17 -180°", "energy_above_the_lowest_kj_per_mol": 0.0}
{"conformer": "2", "shape": "C1-O2-C3-C4 180°; C4-C5-C6-N7 0°; C6-N7-O8-H17 180°", "energy_above_the_lowest_kj_per_mol": 2.3}

COc1cc(/C=N\O)ccn1

{"conformer": "1", "shape": "C1-O2-C3-C4 -180°; C4-C5-C6-N7 179°; C6-N7-O8-H17 -180°", "energy_above_the_lowest_kj_per_mol": 0.0}
{"conformer": "2", "shape": "C1-O2-C3-C4 180°; C4-C5-C6-N7 1°; C6-N7-O8-H17 180°", "energy_above_the_lowest_kj_per_mol": 0.0}

COc1cc(/C=N/O)cnn1

{"conformer": "1", "shape": "C1-O2-C3-C4 -180°; C4-C5-C6-N7 180°; C6-N7-O8-H17 -180°", "energy_above_the_lowest_kj_per_mol": 0.0}
{"conformer": "2", "shape": "C1-O2-C3-C4 -180°; C4-C5-C6-N7 -2°; C6-N7-O8-H17 180°", "energy_above_the_lowest_kj_per_mol": 1.3}